Bonds broken and formed (calculated, gas phase, 298.15 K, bond dissociation enthalpies in kcal/mol, machine-learned potential, ±0.5 kcal/mol):

CC1CN(C(C)(C)C)CCO1 + BrBr -> CBr + CC(C)(C)N1CCOC(Br)C1: ΔH -5.5 kcal/mol
  broken: C-C in CC1CN(C(C)(C)C)CCO1 89.8, Br-Br in BrBr 46.0
  formed: C-Br in CBr 70.2, C-Br in CC(C)(C)N1CCOC(Br)C1 71.1

CC1CN(C)CCO1 + ClCl -> CCl + CC1CN(Cl)CCO1: ΔH -4.1 kcal/mol
  broken: C-N in CC1CN(C)CCO1 80.2, Cl-Cl in ClCl 57.8
  formed: C-Cl in CCl 83.6, N-Cl in CC1CN(Cl)CCO1 58.5